Isomers, computed (isolated molecules, 298.15 K)

C13H14O (±0.2 kcal/mol):

isomer: relative enthalpy (kcal/mol)
C=C/C=C/[C@@H]1C[C@H]1Oc1ccccc1: 0.0
C=C/C=C/[C@@H]1C[C@@H]1Oc1ccccc1: 0.4
C=C/C=C\[C@@H]1C[C@H]1Oc1ccccc1: 0.9
C=C/C=C\[C@@H]1C[C@@H]1Oc1ccccc1: 1.7

C14H24O (±0.2 kcal/mol):

C1CCC(CC[C@@H]2C[C@H]3COCC[C@@H]23)C1: 0.0
C1CCC(CC[C@@H]2C[C@@H]3COCC[C@H]23)C1: 0.7
C1CCC(CC[C@@H]2C[C@@H]3COCC[C@@H]23)C1: 7.3
C1CCC(CC[C@@H]2C[C@H]3COCC[C@H]23)C1: 9.0

C14H18O2 (±0.7 kcal/mol):

OCC[C@@H]1C=CCC[C@H]1Oc1ccccc1: 0.0
COCC1=CCC[C@@H]1c1ccc(OC)cc1: 14.4
COc1ccc(/C(=C/CCO)C2CC2)cc1: 26.9

C7H8F2N2 (±0.5 kcal/mol):

CNc1cc(C(F)F)ccn1: 0.0
CCc1cncnc1C(F)F: 2.0
NCc1ccc(C(F)F)nc1: 3.2
NCc1cccnc1C(F)F: 3.8
NNc1ccccc1C(F)F: 19.7
CCc1cnnc(C(F)F)c1: 22.4
C=C[C@@H](N/C=C\C#N)C(F)F: 29.4
C=C[C@@H](C#N)N/C=C/C(F)F: 36.7